Computed electron affinities of radicals (gas phase, 298.15 K, machine-learned potential, ±0.02 eV):

radical: anion | electron affinity (eV)
CC(C)CNCC[NH]: CC(C)CNCC[NH-] | 1.015
CC(C)C[N]CCN: CC(C)C[N-]CCN | 1.046
N#C[C]1CCC(Cl)NC1: N#C[C-]1CCC(Cl)NC1 | 1.594
N#C[C]1CN(C=O)CCO1: N#C[C-]1CN(C=O)CCO1 | 1.810
C=CCC#CCC[O]: C=CCC#CCC[O-] | 2.057
Cc1ccc([CH]C(=O)C=[N+]=[N-])cc1: Cc1ccc([CH-]C(=O)C=[N+]=[N-])cc1 | 2.082
COC(=O)CC(=O)Nc1cccc([S])c1: COC(=O)CC(=O)Nc1cccc([S-])c1 | 2.452
[CH2]C(=O)OCOC(=O)C[N+](=O)[O-]: [CH2-]C(=O)OCOC(=O)C[N+](=O)[O-] | 2.487
O=C(Br)[CH]c1ccc(Cl)cc1: O=C(Br)[CH-]c1ccc(Cl)cc1 | 2.980
COC(=O)[CH]C(=O)Nc1cccc(S)c1: COC(=O)[CH-]C(=O)Nc1cccc(S)c1 | 3.096
COC(=O)CC(=O)[N]c1cccc(S)c1: COC(=O)CC(=O)[N-]c1cccc(S)c1 | 3.130
[NH]C(=O)C(=S)Cc1ccccc1: [NH-]C(=O)C(=S)Cc1ccccc1 | 3.339
COC[N]C(=O)OC[N+](=O)[O-]: COC[N-]C(=O)OC[N+](=O)[O-] | 3.495